Reaction thermochemistry, computed (isolated molecules, 298.15 K, ±0.5 to 1.2 kcal/mol):

reaction: type; heat of reaction (kcal/mol)
COCOC(=O)CC(N)=O + C ⇌ CCC(N)=O + COCOC=O: exchange of groups with methane; 9.9
COCOC(=O)CC(N)=O + C ⇌ CC(N)=O + COCOC(C)=O: exchange of groups with methane; 2.6
COCOC(=O)CC(N)=O + O ⇌ COCO + NC(=O)CC(=O)O: hydrolysis of the C(=O)-O bond; 0.9
COCOC(=O)CC(N)=O + O ⇌ COCOC(=O)CC(=O)O + N: hydrolysis of the C(=O)-N bond; 3.3
O=C1OCC(C2CC2)C1F + ClCl ⇌ O=C1OCC(Cl)(C2CC2)C1F + Cl: chlorination of a saturated carbon; -28.8
O=C1OCC(C2CC2)C1F + [H][H] ⇌ CCCC1COC(=O)C1F: opening of the three-membered ring with hydrogen; -36.1
O=C1OCC(C2CC2)C1F + [H][H] ⇌ CC(C)C1COC(=O)C1F: opening of the three-membered ring with hydrogen; -37.8
O=C1OCC(C2CC2)C1F + ClCl ⇌ O=C1OCC(C2CC2Cl)C1F + Cl: chlorination of a saturated carbon; -27.4
COC(=O)C1CC(N(C)C)C(C(=O)CNC(C)=O)CN1 + O ⇌ CC(=O)O + COC(=O)C1CC(N(C)C)C(C(=O)CN)CN1: hydrolysis of the C(=O)-N bond; 6.8
COC(=O)C1CC(N(C)C)C(C(=O)CNC(C)=O)CN1 + O ⇌ CC(=O)NCC(=O)C1CNC(C(=O)O)CC1N(C)C + CO: hydrolysis of the C(=O)-O bond; 6.2
COC(=O)C1CC(N(C)C)C(C(=O)CNC(C)=O)CN1 + O ⇌ COC(=O)C1CC(N(C)C)C(C(O)(O)CNC(C)=O)CN1: hydration of the carbonyl group; -4.1
COc1nnc2nnccc2c1SC1CC1NC(=O)c1nnco1 + ClCl ⇌ COc1nnc2nnccc2c1SC1CC1(Cl)NC(=O)c1nnco1 + Cl: chlorination of a saturated carbon; -28.1
COc1nnc2nnccc2c1SC1CC1NC(=O)c1nnco1 + OO ⇌ COc1nnc2nnccc2c1S(=O)C1CC1NC(=O)c1nnco1 + O: oxidation of the sulfur atom with hydrogen peroxide; -46.0
COc1nnc2nnccc2c1SC1CC1NC(=O)c1nnco1 + [H][H] ⇌ COc1nnc2nnccc2c1SCCCNC(=O)c1nnco1: opening of the three-membered ring with hydrogen; -37.3
COc1nnc2nnccc2c1SC1CC1NC(=O)c1nnco1 + C ⇌ COc1nnc2nnccc2c1SC1CC1NC=O + Cc1nnco1: exchange of groups with methane; 4.5
CC(C)C(N)C(=O)NCC=O + ClCl ⇌ CC(CCl)C(N)C(=O)NCC=O + Cl: chlorination of a saturated carbon; -28.9
CC(C)C(N)C(=O)NCC=O + CN ⇌ CN=CCNC(=O)C(N)C(C)C + O: imine formation with methylamine; -4.5
CC(C)C(N)C(=O)NCC=O + C#N ⇌ CC(C)C(N)C(=O)NCC(O)C#N: addition of hydrogen cyanide to the carbonyl group; -16.8
CC(C)C(N)C(=O)NCC=O + [H][H] ⇌ CC(C)C(N)C(=O)NCCO: hydrogenation of the C=O bond; -19.4
NCc1cncc(Cc2ccccc2)c1 + O[N+](=O)[O-] ⇌ NCc1cncc(Cc2ccc([N+](=O)[O-])cc2)c1 + O: nitration of the aromatic ring with nitric acid; -30.9
NCc1cncc(Cc2ccccc2)c1 + O[N+](=O)[O-] ⇌ NCc1cncc(Cc2ccccc2[N+](=O)[O-])c1 + O: nitration of the aromatic ring with nitric acid; -28.8
NCc1cncc(Cc2ccccc2)c1 + ClCl ⇌ NCc1cc(Cc2ccccc2)cnc1Cl + Cl: chlorination of the aromatic ring; -31.8
NCc1cncc(Cc2ccccc2)c1 + C ⇌ CN + Cc1cncc(Cc2ccccc2)c1: exchange of groups with methane; 4.0
COC1CC(C)C1C + ClCl ⇌ COC1(Cl)CC(C)C1C + Cl: chlorination of a saturated carbon; -35.5
COC1CC(C)C1C + ClCl ⇌ COC1CC(C)(Cl)C1C + Cl: chlorination of a saturated carbon; -32.8
COC1CC(C)C1C + [H][H] ⇌ COCC(C)C(C)C: opening of the four-membered ring with hydrogen; -28.3
COC1CC(C)C1C + [H][H] ⇌ CCC(C)C(C)OC: opening of the four-membered ring with hydrogen; -29.5
NCC1CCN(Cl)C(=O)C1 + ClCl ⇌ NC(Cl)C1CCN(Cl)C(=O)C1 + Cl: chlorination of a saturated carbon; -34.9
NCC1CCN(Cl)C(=O)C1 + C ⇌ CC1CCN(Cl)C(=O)C1 + CN: exchange of groups with methane; 4.7
NCC1CCN(Cl)C(=O)C1 + ClCl ⇌ NCC1CC(=O)N(Cl)C(Cl)C1 + Cl: chlorination of a saturated carbon; -31.4